Calculated conformers of c1ccc(CCCc2cccnc2)cc1 (isolated molecules, atoms numbered as in the SMILES, hydrogens last, ±0.1 kcal/mol)

conformer: shape | ΔE (kcal/mol)
1: C3-C4-C5-C6 117°; C4-C5-C6-C7 -60°; C5-C6-C7-C8 -61°; C6-C7-C8-C9 -62° | 0.00
2: C3-C4-C5-C6 61°; C4-C5-C6-C7 60°; C5-C6-C7-C8 61°; C6-C7-C8-C9 -116° | 0.22
3: C3-C4-C5-C6 -73°; C4-C5-C6-C7 -63°; C5-C6-C7-C8 179°; C6-C7-C8-C9 -86° | 0.50
4: C3-C4-C5-C6 75°; C4-C5-C6-C7 63°; C5-C6-C7-C8 179°; C6-C7-C8-C9 -78° | 0.65
5: C3-C4-C5-C6 87°; C4-C5-C6-C7 -178°; C5-C6-C7-C8 -64°; C6-C7-C8-C9 -71° | 0.67